# Snake of single atoms of Cl, Cl12, calculated

Start (Å):
Cl -0.04 -0.02 0.01
Cl 1.41 1.99 0.06
Cl 3.18 2.98 0.08
Cl 5.07 1.71 0.01
Cl 6.24 -0.37 0.01
Cl 7.58 -2.27 0.00
Cl 9.57 -3.08 -0.00
Cl 11.28 -1.27 0.03
Cl 12.49 0.62 0.01
Cl 13.79 2.62 0.08
Cl 16.04 2.88 0.05
Cl 17.44 1.12 0.04

Relaxed: 5 Cl2 (chlorine) and 2 Cl
Energy released: 90 kcal/mol, ±2%

Relaxed positions (Å):
Cl 0.81 -0.53 -0.01
Cl 2.77 2.08 0.07
Cl 4.01 3.64 0.12
Cl 6.50 1.52 0.06
Cl 7.81 0.01 0.03
Cl 7.98 -3.47 -0.00
Cl 9.69 -4.49 -0.06
Cl 11.01 -1.41 -0.01
Cl 11.50 0.52 0.03
Cl 11.95 3.73 0.11
Cl 14.87 3.64 0.01
Cl 15.14 1.68 0.03


# Table of single atoms of C, H and S, C16H2S4

Start (Å):
C (-3.15, -2.05, 0.05); C (-1.58, -2.04, 0.02); C (-0.19, -2.06, -0.01); C (1.33, -1.97, 0.04); C (2.76, -2.09, -0.05); C (2.99, -0.84, -0.02); C (3.06, 0.58, 0.03); C (3.07, 2.04, -0.08); C (1.64, 2.15, -0.01); C (0.16, 2.20, -0.01); C (-1.33, 2.11, -0.09); C (-2.77, 2.04, -0.01); C (-2.96, 0.89, 0.04); C (-3.15, -0.58, -0.04); S (-3.18, -2.02, -1.59); S (-3.06, -2.14, -3.08); H (-3.01, 2.08, -1.61); H (-3.06, 1.96, -3.05); C (3.03, -2.10, -1.56); C (3.05, -2.20, -3.07); S (3.01, 2.06, -1.59); S (3.13, 2.09, -3.06)

Relaxed: C16, 2 S2 and H2 (hydrogen)
Energy released: 892 kcal/mol, ±2%

Heated to 2200 K, 1.5 ps at each temperature: C16S4 and H2


# Table of single atoms of H, O and S, H6S8O7

Start (Å):
S -2.41 -1.53 -0.00
O -1.30 -1.58 0.01
S 1.01 -1.61 -0.10
O 2.24 -1.60 0.05
H 2.35 -0.69 0.02
S 2.51 0.38 -0.05
O 2.42 1.64 -0.09
H 1.36 1.65 0.16
S 0.13 1.55 0.07
O -1.01 1.57 -0.02
H -2.26 1.71 0.05
S -2.31 0.70 0.01
O -2.40 -0.57 0.03
H -2.51 -1.57 -1.19
S -2.42 -1.66 -2.47
O -2.40 1.69 -1.22
H -2.50 1.60 -2.48
S 2.35 -1.72 -1.25
O 2.51 -1.57 -2.52
H 2.52 1.69 -1.25
S 2.48 1.63 -2.43

Relaxed: H2S4O3, H2SO2, SO2 and 2 HS
Energy released: 114.7 eV, ±2%

Heated to 2200 K, 1.5 ps at each temperature: HS2O2, H2SO2, HS2O, H2S2 and SO2 (sulfur dioxide)


# Wheel of single atoms of C and F, C13F14

Start (Å):
F (4.17, 0.04, 0.02); C (3.83, 1.43, -0.01); F (3.24, 2.64, -0.00); C (2.12, 3.61, 0.00); F (0.67, 4.02, 0.10); C (-0.68, 4.01, 0.02); F (-2.05, 3.70, 0.07); C (-3.13, 2.57, 0.06); F (-3.87, 1.40, -0.01); C (-4.17, -0.12, -0.03); F (-3.87, -1.45, -0.03); C (-3.02, -2.54, -0.05); F (-2.12, -3.61, 0.13); C (-0.67, -4.11, 0.07); F (0.61, -4.12, 0.00); C (2.22, -3.54, 0.10); F (3.10, -2.68, -0.02); C (3.89, -1.45, -0.07); F (-2.72, 0.12, -0.04); C (-1.37, 0.05, -0.03); F (0.07, 0.11, 0.08); C (1.49, -0.08, 0.09); F (2.88, 0.01, -0.05); C (-0.03, -2.85, -0.05); F (0.03, -1.39, -0.03); C (0.07, 1.43, 0.07); F (-0.05, 2.82, 0.00)

Relaxed: C3F3, C3F2, 2 C2F2, 2 CF2 (difluorocarbene) and CF
Energy released: 2435 kcal/mol, ±2%

Heated to 2200 K, 1.5 ps at each temperature: C5F4, C3F3, C2F2, 2 CF2 (difluorocarbene) and CF